## Electron affinities of radicals (computed, gas phase, 298.15 K, machine-learned potential, ±0.5 kcal/mol)

radical	anion	electron affinity (kcal/mol)
CC(=O)CNC(=O)[C](N)O	CC(=O)CNC(=O)[C-](N)O	26.6
CC(=O)[CH]NC(=O)C(N)O	CC(=O)[CH-]NC(=O)C(N)O	46.6
CC(=O)CNC(=O)C([NH])O	CC(=O)CNC(=O)C([NH-])O	48.1
[CH2]C(=O)CNC(=O)C(N)O	[CH2-]C(=O)CNC(=O)C(N)O	56.1
CC(=O)CNC(=O)C(N)[O]	CC(=O)CNC(=O)C(N)[O-]	67.3
CC(=O)C[N]C(=O)C(N)O	CC(=O)C[N-]C(=O)C(N)O	80.5